Computed bonds broken and formed (isolated molecules, 298.15 K, bond dissociation enthalpies in kcal/mol, ±0.5 kcal/mol):

CCCC(=N)N + hydrogen peroxide, OO → CCCC(N)=NO + water, O: ΔH -38.9 kcal/mol
  broken: N-H in CCCC(=N)N 95.9, O-O in hydrogen peroxide, OO 50.1
  formed: N-O in CCCC(N)=NO 66.3, H-O in water, O 118.6

O=C1OC(Br)CC1O + water, O → O=C1OC(O)CC1O + hydrogen bromide, Br: ΔH -1.4 kcal/mol
  broken: C-Br in O=C1OC(Br)CC1O 68.4, O-H in water, O 118.6
  formed: C-O in O=C1OC(O)CC1O 101.2, Br-H in hydrogen bromide, Br 87.2

CS(=O)CP(=O)(O)O + chloromethane, CCl → methane, C + CS(=O)C(Cl)P(=O)(O)O: ΔH 1.0 kcal/mol
  broken: H-C in CS(=O)CP(=O)(O)O 100.7, C-Cl in chloromethane, CCl 83.6
  formed: H-C in methane, C 104.7, C-Cl in CS(=O)C(Cl)P(=O)(O)O 78.6

C=CCC(C)(C)S + bromine, BrBr → C=CCBr + CC(C)(S)Br: ΔH -5.0 kcal/mol
  broken: C-C in C=CCC(C)(C)S 68.7, Br-Br in bromine, BrBr 46.0
  formed: C-Br in C=CCBr 56.1, C-Br in CC(C)(S)Br 63.6